Calculated electron affinities of radicals (gas phase, 298.15 K, ±2 kJ/mol):

radical: anion; electron affinity (kJ/mol)
- [C]#CCC1CCCCC1: [C-]#CCC1CCCCC1; 281
- C=CCC[N]C(C)=O: C=CCC[N-]C(C)=O; 261
- [CH2]C(=O)NCCC=C: C=CCCNC([CH2-])=O; 154
- CC#C[CH]C(=O)N(C)CC=O: CC#C[CH-]C(=O)N(C)CC=O; 188
- CC#CCC(=O)N(C)[CH]C=O: CC#CCC(=O)N(C)[CH-]C=O; 208
- [O]C(=O)Cc1ccnc(O)c1: O=C([O-])Cc1ccnc(O)c1; 365
- O=C(O)[CH]c1ccnc(O)c1: O=C(O)[CH-]c1ccnc(O)c1; 237
- [O]c1cc(CC(=O)O)ccn1: O=C(O)Cc1ccnc([O-])c1; 300
- [C]#CC1CC(N)CCC1=O: [C-]#CC1CC(N)CCC1=O; 324
- C#C[C]1CC(N)CCC1=O: C#C[C-]1CC(N)CCC1=O; 195
- C#CC1CC([NH])CCC1=O: C#CC1CC([NH-])CCC1=O; 145
- C#CC1CC(N)C[CH]C1=O: C#CC1CC(N)C[CH-]C1=O; 181
- COC(=O)[CH]OC(=O)NCO: COC(=O)[CH-]OC(=O)NCO; 200
- COC(=O)COC(=O)[N]CO: COC(=O)COC(=O)[N-]CO; 311
- COC(=O)COC(=O)NC[O]: COC(=O)COC(=O)NC[O-]; 250
- CC([O])c1ccco1: CC([O-])c1ccco1; 218
- [C]#CC1CCCC1C=C: [C-]#CC1CCCC1C=C; 293
- [CH2]S(=O)(=O)C1CC(Cc2ccccc2)OC1=O: [CH2-]S(=O)(=O)C1CC(Cc2ccccc2)OC1=O; 252
- CS(=O)(=O)[C]1CC(Cc2ccccc2)OC1=O: CS(=O)(=O)[C-]1CC(Cc2ccccc2)OC1=O; 284
- [CH2]C(=O)Nc1nc[nH]n1: [CH2-]C(=O)Nc1nc[nH]n1; 171
- CC(=O)[N]c1nc[nH]n1: CC(=O)[N-]c1nc[nH]n1; 250
- CC(=O)NC1=N[N]C=N1: CC(=O)Nc1nc[n-]n1; 320